Computed conformers (gas phase, atoms numbered as in the SMILES, hydrogens last, from a machine-learned potential, ±0.4 kJ/mol)

N#CC/N=C\C=C\[C@@H]1CO1

| conformer | shape | energy above the lowest (kJ/mol) |
| --- | --- | --- |
| 1 | C2-C3-N4-C5 -67°; N4-C5-C6-C7 173°; C6-C7-C8-C9 60° | 0.0 |
| 2 | C2-C3-N4-C5 66°; N4-C5-C6-C7 -180°; C6-C7-C8-C9 -150° | 0.4 |
| 3 | C2-C3-N4-C5 73°; N4-C5-C6-C7 -180°; C6-C7-C8-C9 71° | 3.3 |
| 4 | C2-C3-N4-C5 174°; N4-C5-C6-C7 -179°; C6-C7-C8-C9 68° | 4.3 |
| 5 | C2-C3-N4-C5 96°; N4-C5-C6-C7 -45°; C6-C7-C8-C9 69° | 12.8 |

N#CC/N=C/C=C/C=O

| conformer | shape | energy above the lowest (kJ/mol) |
| --- | --- | --- |
| 1 | C2-C3-N4-C5 -121°; N4-C5-C6-C7 179°; C6-C7-C8-O9 180° | 0.0 |
| 2 | C2-C3-N4-C5 -180°; N4-C5-C6-C7 -180°; C6-C7-C8-O9 180° | 6.4 |
| 3 | C2-C3-N4-C5 121°; N4-C5-C6-C7 180°; C6-C7-C8-O9 -3° | 8.7 |
| 4 | C2-C3-N4-C5 -120°; N4-C5-C6-C7 -1°; C6-C7-C8-O9 -180° | 10.9 |
| 5 | C2-C3-N4-C5 -180°; N4-C5-C6-C7 -180°; C6-C7-C8-O9 0° | 15.4 |

N#CC/N=C\C=C\C=O

| conformer | shape | energy above the lowest (kJ/mol) |
| --- | --- | --- |
| 1 | C2-C3-N4-C5 -67°; N4-C5-C6-C7 -177°; C6-C7-C8-O9 -178° | 0.0 |
| 2 | C2-C3-N4-C5 180°; N4-C5-C6-C7 -180°; C6-C7-C8-O9 -180° | 4.2 |
| 3 | C2-C3-N4-C5 73°; N4-C5-C6-C7 178°; C6-C7-C8-O9 4° | 7.3 |
| 4 | C2-C3-N4-C5 -180°; N4-C5-C6-C7 -180°; C6-C7-C8-O9 0° | 8.6 |
| 5 | C2-C3-N4-C5 97°; N4-C5-C6-C7 -45°; C6-C7-C8-O9 -180° | 12.2 |